Bond strengths (calculated, gas phase, 298.15 K, from a machine-learned potential, ±2 kJ/mol)

**O=CCCC(=O)CCl**

{"bond": "C-C", "radicals_formed": "formyl radical, [CH]=O + [CH2]CC(=O)CCl", "bond_dissociation_enthalpy_kj_per_mol": 358.0}
{"bond": "C-C", "radicals_formed": "[CH2]C=O + [CH2]C(=O)CCl", "bond_dissociation_enthalpy_kj_per_mol": 329.3}
{"bond": "C-C", "radicals_formed": "[CH2]CC=O + O=[C]CCl", "bond_dissociation_enthalpy_kj_per_mol": 359.2}
{"bond": "C-C", "radicals_formed": "O=[C]CCC=O + [CH2]Cl", "bond_dissociation_enthalpy_kj_per_mol": 341.8}
{"bond": "C-Cl", "radicals_formed": "[CH2]C(=O)CCC=O + chlorine atom, [Cl]", "bond_dissociation_enthalpy_kj_per_mol": 321.6}
{"bond": "C-H", "radicals_formed": "O=[C]CCC(=O)CCl + hydrogen atom, [H]", "bond_dissociation_enthalpy_kj_per_mol": 379.1}
{"bond": "C-H", "radicals_formed": "O=C[CH]CC(=O)CCl + hydrogen atom, [H]", "bond_dissociation_enthalpy_kj_per_mol": 390.8}
{"bond": "C-H", "radicals_formed": "O=CC[CH]C(=O)CCl + hydrogen atom, [H]", "bond_dissociation_enthalpy_kj_per_mol": 392.7}
{"bond": "C-H", "radicals_formed": "O=CCCC(=O)[CH]Cl + hydrogen atom, [H]", "bond_dissociation_enthalpy_kj_per_mol": 377.6}

**COC=CN(C)CBr**

{"bond": "C-O", "radicals_formed": "methyl radical, [CH3] + CN(C=C[O])CBr", "bond_dissociation_enthalpy_kj_per_mol": 210.9}
{"bond": "C-O", "radicals_formed": "methoxy radical, C[O] + [CH]=CN(C)CBr", "bond_dissociation_enthalpy_kj_per_mol": 407.2}
{"bond": "C-N", "radicals_formed": "[CH]=COC + C[N]CBr", "bond_dissociation_enthalpy_kj_per_mol": 404.1}
{"bond": "C-N", "radicals_formed": "COC=C[N]CBr + methyl radical, [CH3]", "bond_dissociation_enthalpy_kj_per_mol": 275.8}
{"bond": "C-N", "radicals_formed": "C[N]C=COC + [CH2]Br", "bond_dissociation_enthalpy_kj_per_mol": 287.4}
{"bond": "C-Br", "radicals_formed": "[CH2]N(C)C=COC + bromine atom, [Br]", "bond_dissociation_enthalpy_kj_per_mol": 281.1}
{"bond": "C-H", "radicals_formed": "[CH2]OC=CN(C)CBr + hydrogen atom, [H]", "bond_dissociation_enthalpy_kj_per_mol": 409.4}
{"bond": "C-H", "radicals_formed": "CO[C]=CN(C)CBr + hydrogen atom, [H]", "bond_dissociation_enthalpy_kj_per_mol": 452.4}
{"bond": "C-H", "radicals_formed": "COC=[C]N(C)CBr + hydrogen atom, [H]", "bond_dissociation_enthalpy_kj_per_mol": 442.1}
{"bond": "C-H", "radicals_formed": "[CH2]N(C=COC)CBr + hydrogen atom, [H]", "bond_dissociation_enthalpy_kj_per_mol": 394.5}
{"bond": "C-H", "radicals_formed": "COC=CN(C)[CH]Br + hydrogen atom, [H]", "bond_dissociation_enthalpy_kj_per_mol": 405.7}

**CCCOC(=O)C(N)F**

{"bond": "C-C", "radicals_formed": "methyl radical, [CH3] + [CH2]COC(=O)C(N)F", "bond_dissociation_enthalpy_kj_per_mol": 380.6}
{"bond": "C-C", "radicals_formed": "ethyl radical, [CH2]C + [CH2]OC(=O)C(N)F", "bond_dissociation_enthalpy_kj_per_mol": 376.9}
{"bond": "C-O", "radicals_formed": "[CH2]CC + NC(F)C([O])=O", "bond_dissociation_enthalpy_kj_per_mol": 388.4}
{"bond": "C-O", "radicals_formed": "CCC[O] + NC(F)[C]=O", "bond_dissociation_enthalpy_kj_per_mol": 422.1}
{"bond": "C-C", "radicals_formed": "CCCO[C]=O + N[CH]F", "bond_dissociation_enthalpy_kj_per_mol": 375.5}
{"bond": "C-N", "radicals_formed": "CCCOC(=O)[CH]F + amino radical, [NH2]", "bond_dissociation_enthalpy_kj_per_mol": 371.5}
{"bond": "C-F", "radicals_formed": "CCCOC(=O)[CH]N + fluorine atom, [F]", "bond_dissociation_enthalpy_kj_per_mol": 411.2}
{"bond": "C-H", "radicals_formed": "[CH2]CCOC(=O)C(N)F + hydrogen atom, [H]", "bond_dissociation_enthalpy_kj_per_mol": 428.5}
{"bond": "C-H", "radicals_formed": "C[CH]COC(=O)C(N)F + hydrogen atom, [H]", "bond_dissociation_enthalpy_kj_per_mol": 417.8}
{"bond": "C-H", "radicals_formed": "CC[CH]OC(=O)C(N)F + hydrogen atom, [H]", "bond_dissociation_enthalpy_kj_per_mol": 413.1}
{"bond": "C-H", "radicals_formed": "CCCOC(=O)[C](N)F + hydrogen atom, [H]", "bond_dissociation_enthalpy_kj_per_mol": 370.5}
{"bond": "N-H", "radicals_formed": "CCCOC(=O)C([NH])F + hydrogen atom, [H]", "bond_dissociation_enthalpy_kj_per_mol": 442.7}

**CCCNC(=O)c1cccc(-c2ccccc2)c1**

{"bond": "C-C", "radicals_formed": "methyl radical, [CH3] + [CH2]CNC(=O)c1cccc(-c2ccccc2)c1", "bond_dissociation_enthalpy_kj_per_mol": 377.8}
{"bond": "C-C", "radicals_formed": "ethyl radical, [CH2]C + [CH2]NC(=O)c1cccc(-c2ccccc2)c1", "bond_dissociation_enthalpy_kj_per_mol": 345.1}
{"bond": "C-N", "radicals_formed": "[CH2]CC + [NH]C(=O)c1cccc(-c2ccccc2)c1", "bond_dissociation_enthalpy_kj_per_mol": 396.4}
{"bond": "C-N", "radicals_formed": "CCC[NH] + O=[C]c1cccc(-c2ccccc2)c1", "bond_dissociation_enthalpy_kj_per_mol": 403.1}
{"bond": "C-C", "radicals_formed": "CCCN[C]=O + [c]1cccc(-c2ccccc2)c1", "bond_dissociation_enthalpy_kj_per_mol": 423.0}
{"bond": "C-C", "radicals_formed": "CCCNC(=O)c1c[c]ccc1 + phenyl radical, [c]1ccccc1", "bond_dissociation_enthalpy_kj_per_mol": 494.6}
{"bond": "C-H", "radicals_formed": "[CH2]CCNC(=O)c1cccc(-c2ccccc2)c1 + hydrogen atom, [H]", "bond_dissociation_enthalpy_kj_per_mol": 423.7}
{"bond": "C-H", "radicals_formed": "C[CH]CNC(=O)c1cccc(-c2ccccc2)c1 + hydrogen atom, [H]", "bond_dissociation_enthalpy_kj_per_mol": 416.8}
{"bond": "C-H", "radicals_formed": "CC[CH]NC(=O)c1cccc(-c2ccccc2)c1 + hydrogen atom, [H]", "bond_dissociation_enthalpy_kj_per_mol": 388.5}
{"bond": "N-H", "radicals_formed": "CCC[N]C(=O)c1cccc(-c2ccccc2)c1 + hydrogen atom, [H]", "bond_dissociation_enthalpy_kj_per_mol": 443.9}
{"bond": "C-H", "radicals_formed": "CCCNC(=O)c1[c]ccc(-c2ccccc2)c1 + hydrogen atom, [H]", "bond_dissociation_enthalpy_kj_per_mol": 464.4}
{"bond": "C-H", "radicals_formed": "CCCNC(=O)c1c[c]cc(-c2ccccc2)c1 + hydrogen atom, [H]", "bond_dissociation_enthalpy_kj_per_mol": 471.7}
{"bond": "C-H", "radicals_formed": "CCCNC(=O)c1cc[c]c(-c2ccccc2)c1 + hydrogen atom, [H]", "bond_dissociation_enthalpy_kj_per_mol": 471.6}
{"bond": "C-H", "radicals_formed": "CCCNC(=O)c1cccc(-c2[c]cccc2)c1 + hydrogen atom, [H]", "bond_dissociation_enthalpy_kj_per_mol": 470.2}
{"bond": "C-H", "radicals_formed": "CCCNC(=O)c1cccc(-c2c[c]ccc2)c1 + hydrogen atom, [H]", "bond_dissociation_enthalpy_kj_per_mol": 471.2}
{"bond": "C-H", "radicals_formed": "CCCNC(=O)c1cccc(-c2cc[c]cc2)c1 + hydrogen atom, [H]", "bond_dissociation_enthalpy_kj_per_mol": 472.7}
{"bond": "C-H", "radicals_formed": "CCCNC(=O)c1[c]c(-c2ccccc2)ccc1 + hydrogen atom, [H]", "bond_dissociation_enthalpy_kj_per_mol": 462.6}

**c1ccc(N2CCOCC2)cc1**

{"bond": "C-N", "radicals_formed": "phenyl radical, [c]1ccccc1 + C1COCC[N]1", "bond_dissociation_enthalpy_kj_per_mol": 398.1}
{"bond": "C-H", "radicals_formed": "[c]1ccc(N2CCOCC2)cc1 + hydrogen atom, [H]", "bond_dissociation_enthalpy_kj_per_mol": 474.9}
{"bond": "C-H", "radicals_formed": "[c]1cccc(N2CCOCC2)c1 + hydrogen atom, [H]", "bond_dissociation_enthalpy_kj_per_mol": 469.3}
{"bond": "C-H", "radicals_formed": "[c]1ccccc1N1CCOCC1 + hydrogen atom, [H]", "bond_dissociation_enthalpy_kj_per_mol": 465.6}
{"bond": "C-H", "radicals_formed": "[CH]1COCCN1c1ccccc1 + hydrogen atom, [H]", "bond_dissociation_enthalpy_kj_per_mol": 388.2}
{"bond": "C-H", "radicals_formed": "[CH]1CN(c2ccccc2)CCO1 + hydrogen atom, [H]", "bond_dissociation_enthalpy_kj_per_mol": 406.7}

**O=CCC#CC[N+](=O)[O-]**

{"bond": "C-C", "radicals_formed": "formyl radical, [CH]=O + [CH2]C#CC[N+](=O)[O-]", "bond_dissociation_enthalpy_kj_per_mol": 296.7}
{"bond": "C-C", "radicals_formed": "[CH2]C=O + [C]#CC[N+](=O)[O-]", "bond_dissociation_enthalpy_kj_per_mol": 493.2}
{"bond": "C-C", "radicals_formed": "[C]#CCC=O + [CH2][N+](=O)[O-]", "bond_dissociation_enthalpy_kj_per_mol": 504.0}
{"bond": "C-H", "radicals_formed": "O=[C]CC#CC[N+](=O)[O-] + hydrogen atom, [H]", "bond_dissociation_enthalpy_kj_per_mol": 374.9}
{"bond": "C-H", "radicals_formed": "O=C[CH]C#CC[N+](=O)[O-] + hydrogen atom, [H]", "bond_dissociation_enthalpy_kj_per_mol": 350.2}
{"bond": "C-H", "radicals_formed": "O=CCC#C[CH][N+](=O)[O-] + hydrogen atom, [H]", "bond_dissociation_enthalpy_kj_per_mol": 362.9}
{"bond": "C-N", "radicals_formed": "[CH2]C#CCC=O + O=[N+][O-]", "bond_dissociation_enthalpy_kj_per_mol": 188.7}

**CC(=O)Oc1nc(S(C)(=O)=O)co1**

{"bond": "C-C", "radicals_formed": "methyl radical, [CH3] + CS(=O)(=O)c1coc(O[C]=O)n1", "bond_dissociation_enthalpy_kj_per_mol": 404.3}
{"bond": "C-O", "radicals_formed": "acetyl radical, C[C]=O + CS(=O)(=O)c1coc([O])n1", "bond_dissociation_enthalpy_kj_per_mol": 273.8}
{"bond": "C-O", "radicals_formed": "CC([O])=O + CS(=O)(=O)c1co[c]n1", "bond_dissociation_enthalpy_kj_per_mol": 447.7}
{"bond": "C-S", "radicals_formed": "CC(=O)Oc1n[c]co1 + C[S](=O)=O", "bond_dissociation_enthalpy_kj_per_mol": 362.0}
{"bond": "C-S", "radicals_formed": "CC(=O)Oc1nc([S](=O)=O)co1 + methyl radical, [CH3]", "bond_dissociation_enthalpy_kj_per_mol": 311.5}
{"bond": "C-H", "radicals_formed": "[CH2]C(=O)Oc1nc(S(C)(=O)=O)co1 + hydrogen atom, [H]", "bond_dissociation_enthalpy_kj_per_mol": 413.4}
{"bond": "C-H", "radicals_formed": "[CH2]S(=O)(=O)c1coc(OC(C)=O)n1 + hydrogen atom, [H]", "bond_dissociation_enthalpy_kj_per_mol": 439.0}
{"bond": "C-H", "radicals_formed": "CC(=O)Oc1nc(S(C)(=O)=O)[c]o1 + hydrogen atom, [H]", "bond_dissociation_enthalpy_kj_per_mol": 518.3}